Geometry of OB(O)[C@H]1CC[C@@H]2SCC[C@H]2N1, C7H14BNO2S (calculated, gas phase, Å, at the energy minimum)

Rotational constants (GHz): 1.919, 0.442, 0.371

26
C7H14BNO2S
O 0.793 -3.041 -1.751
B 1.328 -1.794 -1.865
O 2.098 -1.520 -2.957
C 1.025 -0.767 -0.699
C 1.382 0.685 -1.023
C 1.024 1.630 0.130
C -0.434 1.408 0.481
S -1.052 2.323 1.921
C -2.204 0.977 2.407
C -2.114 -0.099 1.323
C -0.683 -0.052 0.826
N -0.400 -0.853 -0.348
H 1.017 -3.599 -2.499
H 2.405 -0.613 -2.982
H 1.650 -1.060 0.167
H 2.452 0.764 -1.233
H 0.839 0.995 -1.921
H 1.641 1.405 1.004
H 1.213 2.667 -0.149
H -1.051 1.651 -0.386
H -3.208 1.380 2.507
H -1.886 0.588 3.372
H -2.781 0.133 0.491
H -2.388 -1.077 1.720
H -0.011 -0.309 1.664
H -0.656 -1.822 -0.202